**Bond dissociation enthalpy by substituent, computed (gas phase, 298.15 K, ±3 kJ/mol)**

| substituent | molecule | product | bond dissociation enthalpy (kJ/mol) |
| --- | --- | --- | --- |
| methyl | CC(NC(=O)c1ccccc1)C(N)=O | CC(NC(=O)c1[c]cccc1)C(N)=O + [H] | 463.8 |
| tert-butyl | CC(C)(C)C(NC(=O)c1ccccc1)C(N)=O | CC(C)(C)C(NC(=O)c1[c]cccc1)C(N)=O + [H] | 464.1 |
| hydroxy | NC(=O)C(O)NC(=O)c1ccccc1 | NC(=O)C(O)NC(=O)c1[c]cccc1 + [H] | 465.0 |
| hydroxymethyl | NC(=O)C(CO)NC(=O)c1ccccc1 | NC(=O)C(CO)NC(=O)c1[c]cccc1 + [H] | 465.6 |
| chloro | NC(=O)C(Cl)NC(=O)c1ccccc1 | NC(=O)C(Cl)NC(=O)c1[c]cccc1 + [H] | 465.7 |
| fluoro | NC(=O)C(F)NC(=O)c1ccccc1 | NC(=O)C(F)NC(=O)c1[c]cccc1 + [H] | 465.8 |
| methylthio | CSC(NC(=O)c1ccccc1)C(N)=O | CSC(NC(=O)c1[c]cccc1)C(N)=O + [H] | 465.9 |
| formyl | NC(=O)C(C=O)NC(=O)c1ccccc1 | NC(=O)C(C=O)NC(=O)c1[c]cccc1 + [H] | 466.2 |
| mercapto | NC(=O)C(S)NC(=O)c1ccccc1 | NC(=O)C(S)NC(=O)c1[c]cccc1 + [H] | 466.2 |
| dimethylamino | CN(C)C(NC(=O)c1ccccc1)C(N)=O | CN(C)C(NC(=O)c1[c]cccc1)C(N)=O + [H] | 466.2 |
| nitro | NC(=O)C(NC(=O)c1ccccc1)[N+](=O)[O-] | NC(=O)C(NC(=O)c1[c]cccc1)[N+](=O)[O-] + [H] | 466.2 |
| methoxycarbonyl | COC(=O)C(NC(=O)c1ccccc1)C(N)=O | COC(=O)C(NC(=O)c1[c]cccc1)C(N)=O + [H] | 467.3 |